# Calculated vibrations (gas phase, harmonic)

## c1ccc(Cc2ccc3nc[nH]c3c2)cc1, C14H12N2

Vibrational wavenumbers, cm⁻¹: 11, 30, 53, 130, 198, 239, 262, 310, 328, 410, 430, 437, 447, 454, 527, 592, 620, 627, 630, 650, 712, 748, 770, 789, 818, 829, 843, 860, 867, 874, 928, 945, 946, 968, 970, 988, 1005, 1019, 1050, 1099, 1102, 1141, 1148, 1172, 1198, 1203, 1220, 1235, 1261, 1303, 1316, 1334, 1347, 1363, 1384, 1412, 1483, 1484, 1490, 1526, 1534, 1547, 1626, 1633, 1654, 1676, 3031, 3072, 3170, 3171, 3173, 3185, 3186, 3194, 3206, 3208, 3251, 3681
Zero-point energy: 142.6 kcal/mol
Entropy at 298.15 K (vibrations below 60 cm^-1 counted as 60): 458.3 J/(mol K)
Rotational constants (GHz): 1.249, 0.288, 0.257

## Brc1ccc2ccc(C3CC3)nc2c1, C12H10BrN

Vibrational wavenumbers, cm⁻¹: 49, 80, 105, 110, 203, 219, 250, 268, 347, 368, 429, 439, 478, 517, 599, 605, 635, 692, 709, 787, 787, 797, 807, 836, 852, 902, 904, 923, 942, 971, 972, 991, 1056, 1079, 1090, 1110, 1128, 1147, 1159, 1192, 1213, 1218, 1236, 1269, 1308, 1363, 1410, 1425, 1445, 1459, 1483, 1502, 1539, 1599, 1642, 1658, 3149, 3151, 3178, 3182, 3183, 3200, 3216, 3218, 3242, 3254
Zero-point energy: 117.6 kcal/mol
Entropy at 298.15 K (vibrations below 60 cm^-1 counted as 60): 451.3 J/(mol K)
Rotational constants (GHz): 1.143, 0.242, 0.203

## Brc1ccc2cccnc2c1, C9H6BrN

Vibrational wavenumbers, cm⁻¹: 88, 178, 181, 251, 274, 405, 413, 478, 516, 530, 597, 632, 646, 780, 780, 789, 846, 870, 907, 954, 970, 977, 1000, 1048, 1079, 1143, 1160, 1207, 1256, 1268, 1347, 1378, 1413, 1466, 1474, 1530, 1607, 1635, 1659, 3165, 3182, 3183, 3211, 3214, 3220
Zero-point energy: 78.5 kcal/mol
Entropy at 298.15 K (vibrations below 60 cm^-1 counted as 60): 383.9 J/(mol K)
Rotational constants (GHz): 2.689, 0.394, 0.343

## C#Cc1ccc2ccc(C(F)(F)F)cc2n1, C12H6F3N

Vibrational wavenumbers, cm⁻¹: 21, 76, 89, 102, 166, 195, 213, 275, 329, 356, 383, 420, 433, 449, 484, 539, 546, 588, 609, 638, 652, 664, 666, 693, 699, 770, 788, 799, 821, 866, 934, 954, 970, 981, 997, 1080, 1144, 1165, 1177, 1202, 1227, 1230, 1275, 1305, 1347, 1375, 1422, 1456, 1483, 1551, 1600, 1646, 1682, 2171, 3186, 3187, 3208, 3216, 3226, 3461
Zero-point energy: 93.2 kcal/mol
Entropy at 298.15 K (vibrations below 60 cm^-1 counted as 60): 465.9 J/(mol K)
Rotational constants (GHz): 1.313, 0.271, 0.234